## Tautomeric equilibria (calculated, isolated molecules, 298.15 K, from a machine-learned potential, ±0.6 kcal/mol)

tautomer A	tautomer B	ΔH (A to B) (kcal/mol)	ΔG (A to B) (kcal/mol)	B at equilibrium (%)
C=Cc1ccc2nc(S(C)(=O)=O)[nH]c2c1	C=Cc1ccc2[nH]c(S(C)(=O)=O)nc2c1	0.2	0.1	44
C=Cc1ccc2nc(S(C)(=O)=O)[nH]c2c1	CC=c1ccc2c(c1)N=C(S(C)(=O)=O)N=2	23.8	23.5	<1
C=Cc1ccc2nc(SC)[nH]c2c1	CC=c1ccc2c(c1)N=C(SC)N=2	17.6	17.5	<1
C=Cc1ccc2nc(SC)[nH]c2c1	C=Cc1ccc2[nH]c(SC)nc2c1	0.1	0.1	48
C=Cc1ccc2nc([N+](=O)[O-])[nH]c2c1	C=Cc1ccc2[nH]c([N+](=O)[O-])nc2c1	0.2	0.2	41
C=Cc1ccc2nc([N+](=O)[O-])[nH]c2c1	CC=c1ccc2c(c1)N=C([N+](=O)[O-])N=2	23.6	23.2	<1
C=Cc1ccc2nc[nH]c2c1	C=Cc1ccc2[nH]cnc2c1	0.1	0.1	45
C=Cc1ccc2nc[nH]c2c1	CC=c1ccc2c(c1)N=CN=2	21.7	21.4	<1